# Computed bonds broken and formed (isolated molecules, 298.15 K, bond dissociation enthalpies in kcal/mol, machine-learned potential, ±0.4 kcal/mol)

NCCPCO + ammonia, N → NCCN + OCP: ΔH 14.9 kcal/mol
  broken: C-P in NCCPCO 76.7, N-H in ammonia, N 107.2
  formed: C-N in NCCN 86.7, P-H in OCP 82.3